Reaction enthalpies from bond strengths (computed, isolated molecules, 298.15 K, bond dissociation enthalpies in kcal/mol, from a machine-learned potential, ±0.5 kcal/mol):

Oc1c[nH]c(O)n1 + F → Oc1c[nH]c(F)n1 + O: ΔH 7.5 kcal/mol
  broken: C-O in Oc1c[nH]c(O)n1 119.4, F-H in F 136.3
  formed: C-F in Oc1c[nH]c(F)n1 129.6, O-H in O 118.6

Oc1nc(C(F)(F)F)c[nH]1 + N → Nc1nc(C(F)(F)F)c[nH]1 + O: ΔH -2.5 kcal/mol
  broken: C-O in Oc1nc(C(F)(F)F)c[nH]1 120.5, N-H in N 107.2
  formed: C-N in Nc1nc(C(F)(F)F)c[nH]1 111.6, O-H in O 118.6